Geometry, calculated (isolated molecules, Å, at the energy minimum):

C(=C/[C@@]12NCCC[C@@H]1COCO2)/[C@@H]1CCCCCO1, C15H25NO3

44
C(=C/[C@@]12NCCC[C@@H]1COCO2)/[C@@H]1CCCCCO1 C15H25NO3
C -2.96 -0.86 -1.34
H 0.87 -0.84 -2.60
H 2.30 0.70 -1.56
O -0.09 1.26 0.73
H 1.84 4.32 -0.21
H 1.23 3.07 2.30
H -0.46 -2.97 0.14
H -3.00 -4.20 -0.39
H 2.88 3.61 1.98
C 2.72 1.63 2.84
O 0.02 3.49 0.08
H -3.66 -0.84 -2.18
H 2.22 -0.42 3.29
H 3.74 1.35 2.56
H -1.13 -4.52 -1.75
C 1.83 0.41 2.71
H 0.58 -2.94 -1.27
C 0.61 -0.50 -1.60
N 1.81 0.00 1.30
H 0.83 0.65 3.08
C -0.62 -1.14 -1.04
C -3.20 -2.08 -0.47
O -1.67 -0.81 -1.94
H -0.65 1.97 -1.11
H -1.45 -3.11 -2.74
C -2.87 -3.41 -1.14
C 1.37 3.35 -0.34
H 3.07 2.10 0.07
C -0.42 -2.68 -0.92
H -2.62 -1.98 0.45
C 2.21 2.74 1.94
C -0.65 2.27 -0.06
H 1.39 3.08 -1.41
H 2.75 1.96 3.88
C 2.08 2.28 0.49
C -1.45 -3.48 -1.71
H 1.34 -0.88 1.17
H -3.59 -3.61 -1.93
H -1.66 2.42 0.30
C 1.42 0.38 -1.01
C 1.29 0.97 0.38
H -0.84 -0.71 -0.06
H -4.25 -2.07 -0.16
H -3.12 0.05 -0.75

Rotational constants (GHz): 0.759, 0.225, 0.205

C(=C/[C@@]12NCCC[C@H]1COCO2)/[C@H]1CCCCCO1, C15H25NO3

44
C(=C/[C@@]12NCCC[C@H]1COCO2)/[C@H]1CCCCCO1 C15H25NO3
H 1.69 -1.92 2.32
H -0.20 1.30 2.37
H 2.09 1.02 2.99
C 3.38 -2.02 0.26
H -3.39 1.74 -2.99
H 4.10 -1.35 2.19
H -1.40 0.14 3.05
H -1.74 1.96 0.64
C 0.99 -0.51 0.93
H -2.12 2.66 -0.91
N 0.95 -1.50 -0.15
C 1.84 -0.02 3.22
H 2.53 -0.76 -1.26
C 2.28 -1.68 -0.74
H 0.78 2.49 -0.86
O -0.77 1.32 -2.45
H -3.02 -0.90 -1.52
H -3.65 0.18 -3.77
C -3.30 0.91 -0.39
C -1.63 0.52 -3.25
C 3.40 -1.03 1.42
C 2.00 -0.92 2.01
H 2.20 -2.46 -1.50
H 3.19 -3.03 0.66
H 3.75 -0.06 1.07
C -0.39 0.26 2.66
H 2.18 1.36 0.68
C 1.28 0.87 0.35
C -2.00 1.71 -0.39
H 0.64 -2.37 0.27
O 0.50 -0.11 3.68
H 4.34 -2.05 -0.24
C 0.49 1.51 -0.51
H -3.32 0.26 0.49
C -3.11 0.68 -2.95
H 2.47 -0.35 4.05
H -1.35 -0.53 -3.14
C -3.54 0.05 -1.63
H -4.61 -0.20 -1.67
H -0.87 -0.07 -0.92
O -0.31 -0.56 1.52
C -0.81 1.01 -1.06
H -1.42 0.82 -4.27
H -4.13 1.61 -0.26

Rotational constants (GHz): 0.669, 0.256, 0.214

C(=C/[C@@H]1[C@H]2CCCS[C@@H]12)/c1ccncn1, C12H14N2S

29
C(=C/[C@@H]1[C@H]2CCCS[C@@H]12)/c1ccncn1 C12H14N2S
C -1.46 -2.05 -1.82
S -2.81 -1.57 0.55
C 0.75 2.09 1.12
H -1.17 2.53 0.50
H -1.98 1.40 -1.59
H -0.54 -0.37 -2.82
C 4.14 1.01 2.21
H 5.01 1.38 2.74
C -1.48 -0.60 -2.30
N 4.21 -0.24 1.75
N 2.00 0.01 0.87
C 3.03 1.81 2.02
C -0.42 1.74 0.56
H -2.28 -0.50 -3.03
H -1.37 -2.70 -2.69
H -2.79 -3.45 -0.83
C 1.94 1.27 1.33
C -2.32 0.08 0.11
C -1.70 0.42 -1.21
H 3.00 2.82 2.40
C -0.84 0.44 0.03
H 3.16 -1.68 0.73
H -3.61 -2.12 -1.65
H 0.85 3.11 1.46
H -2.97 0.83 0.54
C 3.12 -0.66 1.11
H -0.59 -2.24 -1.18
C -2.73 -2.39 -1.06
H -0.16 -0.38 0.16

Rotational constants (GHz): 1.130, 0.265, 0.248

C(=C/[C@@H]1[C@@H]2CNCC[C@H]2C[C@@H]2CCO[C@@H]21)/c1ncns1, C15H21N3OS

41
C(=C/[C@@H]1[C@@H]2CNCC[C@H]2C[C@@H]2CCO[C@@H]21)/c1ncns1 C15H21N3OS
H -2.43 -2.58 -0.77
H 2.09 -1.31 -1.03
H 2.92 -1.20 3.06
H 1.87 -2.72 -0.01
O 0.23 -0.50 2.45
C -1.08 3.01 0.65
C 0.84 -1.71 2.90
H -0.19 -3.45 -1.27
H -3.16 -0.66 -2.10
H -2.05 1.08 -1.02
C 1.60 -1.66 -0.12
N 0.05 3.10 -1.56
H -2.28 -0.23 0.15
C 0.34 0.90 0.47
C -0.69 3.63 -0.60
C -0.66 1.82 1.11
C -1.90 -2.20 -1.67
H 1.66 0.95 2.14
H 0.74 3.75 -3.45
H 0.79 -1.74 3.99
N -0.42 5.17 -2.48
C 0.09 -1.53 -0.33
H 0.26 -2.55 2.51
C -0.27 -0.07 -0.60
C -0.41 -2.39 -1.47
C -1.78 0.05 -0.79
C 2.12 -0.86 1.08
H -1.79 3.58 1.25
N -2.18 -0.79 -1.91
H -1.07 1.49 2.06
C 1.13 0.19 1.56
H -0.43 -1.84 0.58
H 1.06 1.53 -0.07
C 0.17 4.00 -2.57
H 0.18 0.21 -1.56
H 0.11 -2.12 -2.40
H 3.07 -0.39 0.83
C 2.26 -1.70 2.36
H -2.26 -2.78 -2.52
H 2.65 -2.70 2.17
S -1.19 5.22 -1.03

Rotational constants (GHz): 0.521, 0.200, 0.169